Calculated reaction thermochemistry (gas phase, 298.15 K, ±2 to 4 kJ/mol):

reaction,type,ΔH (kJ/mol)
Clc1ccc[nH]1 + ClCl (chlorine) → Clc1c[nH]c(Cl)c1 + Cl (hydrogen chloride),chlorination of the aromatic ring,-111
Clc1ccc[nH]1 + O[N+](=O)[O-] (nitric acid) → O=[N+]([O-])c1cc[nH]c1Cl + O (water),nitration of the aromatic ring with nitric acid,-114
C#CN1CC(C(C)(C)C)CC1=O + ClCl (chlorine) → C#CN1CC(Cl)(C(C)(C)C)CC1=O + Cl (hydrogen chloride),chlorination of a saturated carbon,-123
C#CN1CC(C(C)(C)C)CC1=O + ClCl (chlorine) → C#CN1CC(C(C)(C)C)C(Cl)C1=O + Cl (hydrogen chloride),chlorination of a saturated carbon,-109
COC(=O)c1ccc2ccc(C(C)C)cc2n1 + ClCl (chlorine) → COC(=O)c1cc(Cl)c2ccc(C(C)C)cc2n1 + Cl (hydrogen chloride),chlorination of the aromatic ring,-122
COC(=O)c1ccc2ccc(C(C)C)cc2n1 + O[N+](=O)[O-] (nitric acid) → COC(=O)c1ccc2ccc(C(C)C)c([N+](=O)[O-])c2n1 + O (water),nitration of the aromatic ring with nitric acid,-104
COP(=O)(OC)OCCCCCl → C=CCCOP(=O)(OC)OC + Cl (hydrogen chloride),loss of hydrogen chloride,68
COP(=O)(OC)OCCCCCl + O (water) → COP(=O)(OC)OCCCCO + Cl (hydrogen chloride),exchange of chlorine for hydroxyl,23